## Acidities of CC(C)(C)c1cncc(CN)c1 (calculated, gas phase, 298.15 K, ±0.5 kcal/mol)

ion formed,atom,deprotonation enthalpy (kcal/mol)
CC(C)(C)c1cncc(C[NH-])c1,N,387.0